Computed dissociation curves of S[C@@H]1C=CC1 and methanethiol, CS, S···S (isolated molecules, molecules kept rigid in the shapes that they have in contact, zero with the same shapes far apart, machine-learned potential, ±0.1 kcal/mol):

| distance (Å) | energy (kcal/mol) |
| --- | --- |
| 3.63 | -2.4 |
| 3.83 | -3.5 |
| 4.03 | -3.8 |
| 4.23 | -3.6 |
| 4.43 | -3.3 |
| 4.73 | -2.6 |
| 5.03 | -2.0 |
| 5.53 | -1.3 |
| 6.03 | -0.8 |
| 7.03 | -0.3 |
| 8.03 | -0.2 |
| 10.03 | -0.1 |